Proton affinities (computed, gas phase, 298.15 K, ±2 kJ/mol)

**NNC(=O)NC(N)=O**

ion formed: atom; proton affinity (kJ/mol)
NNC(=O)NC(N)=[OH+]: O; 910.2
NNC(=[OH+])NC(N)=O: O; 908.9
NC(=O)NC(=O)N[NH3+]: N; 875.0

**COc1cnc[nH]1**

COc1c[nH+]c[nH]1: N; 960.9
C[OH+]c1cnc[nH]1: O; 733.1

**COC(CC(N)=O)OC**

COC(CC(N)=[OH+])OC: O; 921.8

**c1ccc(C2CN2)cc1**

c1ccc(C2C[NH2+]2)cc1: N; 927.3